**Enthalpies of isomers of C4H9NO2, computed (gas phase, 298.15 K, ±0.7 kJ/mol)**

isomer	ΔH relative to the lowest isomer listed (kJ/mol)
OCC/C=N/CO	0.0
OCC/C=N\CO	19.7